Bond strengths (computed, gas phase, 298.15 K, ±2 kJ/mol):

CC(=O)CCOC(=O)C=Cc1ccc(C#N)cc1

{"bond": "C-C", "radicals_formed": "[CH2]C(C)=O + [CH2]OC(=O)C=Cc1ccc(C#N)cc1", "bond_dissociation_enthalpy_kj_per_mol": 350}
{"bond": "C-C", "radicals_formed": "C[C]=O (acetyl radical) + [CH2]COC(=O)C=Cc1ccc(C#N)cc1", "bond_dissociation_enthalpy_kj_per_mol": 353}
{"bond": "C-C", "radicals_formed": "[CH3] (methyl radical) + N#Cc1ccc(C=CC(=O)OCC[C]=O)cc1", "bond_dissociation_enthalpy_kj_per_mol": 357}
{"bond": "C-O", "radicals_formed": "[CH2]CC(C)=O + N#Cc1ccc(C=CC([O])=O)cc1", "bond_dissociation_enthalpy_kj_per_mol": 378}
{"bond": "C-H", "radicals_formed": "CC(=O)[CH]COC(=O)C=Cc1ccc(C#N)cc1 + [H] (hydrogen atom)", "bond_dissociation_enthalpy_kj_per_mol": 392}
{"bond": "C-H", "radicals_formed": "[CH2]C(=O)CCOC(=O)C=Cc1ccc(C#N)cc1 + [H] (hydrogen atom)", "bond_dissociation_enthalpy_kj_per_mol": 403}
{"bond": "C-H", "radicals_formed": "CC(=O)C[CH]OC(=O)C=Cc1ccc(C#N)cc1 + [H] (hydrogen atom)", "bond_dissociation_enthalpy_kj_per_mol": 411}
{"bond": "C-O", "radicals_formed": "CC(=O)CC[O] + N#Cc1ccc(C=C[C]=O)cc1", "bond_dissociation_enthalpy_kj_per_mol": 421}
{"bond": "C-H", "radicals_formed": "CC(=O)CCOC(=O)C=[C]c1ccc(C#N)cc1 + [H] (hydrogen atom)", "bond_dissociation_enthalpy_kj_per_mol": 431}
{"bond": "C-C", "radicals_formed": "CC(=O)CCO[C]=O + [CH]=Cc1ccc(C#N)cc1", "bond_dissociation_enthalpy_kj_per_mol": 444}
{"bond": "C-H", "radicals_formed": "CC(=O)CCOC(=O)[C]=Cc1ccc(C#N)cc1 + [H] (hydrogen atom)", "bond_dissociation_enthalpy_kj_per_mol": 470}
{"bond": "C-H", "radicals_formed": "CC(=O)CCOC(=O)C=Cc1[c]cc(C#N)cc1 + [H] (hydrogen atom)", "bond_dissociation_enthalpy_kj_per_mol": 472}
{"bond": "C-H", "radicals_formed": "CC(=O)CCOC(=O)C=Cc1c[c]c(C#N)cc1 + [H] (hydrogen atom)", "bond_dissociation_enthalpy_kj_per_mol": 479}
{"bond": "C-C", "radicals_formed": "[CH]=CC(=O)OCCC(C)=O + N#Cc1cc[c]cc1", "bond_dissociation_enthalpy_kj_per_mol": 499}
{"bond": "C-C", "radicals_formed": "CC(=O)CCOC(=O)C=Cc1cc[c]cc1 + [C]#N", "bond_dissociation_enthalpy_kj_per_mol": 558}

CC(=O)COC(=O)C=CC(C)(C)C

{"bond": "C-C", "radicals_formed": "C[C](C)C=CC(=O)OCC(C)=O + [CH3] (methyl radical)", "bond_dissociation_enthalpy_kj_per_mol": 294}
{"bond": "C-C", "radicals_formed": "C[C]=O (acetyl radical) + [CH2]OC(=O)C=CC(C)(C)C", "bond_dissociation_enthalpy_kj_per_mol": 339}
{"bond": "C-O", "radicals_formed": "[CH2]C(C)=O + CC(C)(C)C=CC([O])=O", "bond_dissociation_enthalpy_kj_per_mol": 342}
{"bond": "C-C", "radicals_formed": "[CH3] (methyl radical) + CC(C)(C)C=CC(=O)OC[C]=O", "bond_dissociation_enthalpy_kj_per_mol": 357}
{"bond": "C-H", "radicals_formed": "CC(=O)[CH]OC(=O)C=CC(C)(C)C + [H] (hydrogen atom)", "bond_dissociation_enthalpy_kj_per_mol": 372}
{"bond": "C-H", "radicals_formed": "[CH2]C(=O)COC(=O)C=CC(C)(C)C + [H] (hydrogen atom)", "bond_dissociation_enthalpy_kj_per_mol": 403}
{"bond": "C-O", "radicals_formed": "CC(=O)C[O] + CC(C)(C)C=C[C]=O", "bond_dissociation_enthalpy_kj_per_mol": 412}
{"bond": "C-C", "radicals_formed": "[CH]=CC(=O)OCC(C)=O + C[C](C)C (tert-butyl radical)", "bond_dissociation_enthalpy_kj_per_mol": 422}
{"bond": "C-H", "radicals_formed": "[CH2]C(C)(C)C=CC(=O)OCC(C)=O + [H] (hydrogen atom)", "bond_dissociation_enthalpy_kj_per_mol": 428}
{"bond": "C-C", "radicals_formed": "CC(=O)CO[C]=O + [CH]=CC(C)(C)C", "bond_dissociation_enthalpy_kj_per_mol": 451}
{"bond": "C-H", "radicals_formed": "CC(=O)COC(=O)C=[C]C(C)(C)C + [H] (hydrogen atom)", "bond_dissociation_enthalpy_kj_per_mol": 460}
{"bond": "C-H", "radicals_formed": "CC(=O)COC(=O)[C]=CC(C)(C)C + [H] (hydrogen atom)", "bond_dissociation_enthalpy_kj_per_mol": 471}

CC(=O)COC(=O)C=COC(F)(F)F

{"bond": "C-O", "radicals_formed": "CC(=O)COC(=O)C=C[O] + F[C](F)F", "bond_dissociation_enthalpy_kj_per_mol": 338}
{"bond": "C-C", "radicals_formed": "C[C]=O (acetyl radical) + [CH2]OC(=O)C=COC(F)(F)F", "bond_dissociation_enthalpy_kj_per_mol": 340}
{"bond": "C-O", "radicals_formed": "[CH2]C(C)=O + [O]C(=O)C=COC(F)(F)F", "bond_dissociation_enthalpy_kj_per_mol": 349}
{"bond": "C-C", "radicals_formed": "[CH3] (methyl radical) + O=[C]COC(=O)C=COC(F)(F)F", "bond_dissociation_enthalpy_kj_per_mol": 358}
{"bond": "C-H", "radicals_formed": "CC(=O)[CH]OC(=O)C=COC(F)(F)F + [H] (hydrogen atom)", "bond_dissociation_enthalpy_kj_per_mol": 376}
{"bond": "C-H", "radicals_formed": "[CH2]C(=O)COC(=O)C=COC(F)(F)F + [H] (hydrogen atom)", "bond_dissociation_enthalpy_kj_per_mol": 405}
{"bond": "C-O", "radicals_formed": "CC(=O)C[O] + O=[C]C=COC(F)(F)F", "bond_dissociation_enthalpy_kj_per_mol": 413}
{"bond": "C-C", "radicals_formed": "CC(=O)CO[C]=O + [CH]=COC(F)(F)F", "bond_dissociation_enthalpy_kj_per_mol": 461}
{"bond": "C-O", "radicals_formed": "[CH]=CC(=O)OCC(C)=O + [O]C(F)(F)F", "bond_dissociation_enthalpy_kj_per_mol": 465}
{"bond": "C-H", "radicals_formed": "CC(=O)COC(=O)C=[C]OC(F)(F)F + [H] (hydrogen atom)", "bond_dissociation_enthalpy_kj_per_mol": 482}
{"bond": "C-H", "radicals_formed": "CC(=O)COC(=O)[C]=COC(F)(F)F + [H] (hydrogen atom)", "bond_dissociation_enthalpy_kj_per_mol": 487}
{"bond": "C-F", "radicals_formed": "CC(=O)COC(=O)C=CO[C](F)F + [F] (fluorine atom)", "bond_dissociation_enthalpy_kj_per_mol": 536}

CC(=O)NCOC(=O)C=Cc1ccc(N)cc1

{"bond": "C-O", "radicals_formed": "[CH2]NC(C)=O + Nc1ccc(C=CC([O])=O)cc1", "bond_dissociation_enthalpy_kj_per_mol": 362}
{"bond": "C-C", "radicals_formed": "[CH3] (methyl radical) + Nc1ccc(C=CC(=O)OCN[C]=O)cc1", "bond_dissociation_enthalpy_kj_per_mol": 372}
{"bond": "N-H", "radicals_formed": "CC(=O)NCOC(=O)C=Cc1ccc([NH])cc1 + [H] (hydrogen atom)", "bond_dissociation_enthalpy_kj_per_mol": 377}
{"bond": "C-H", "radicals_formed": "CC(=O)N[CH]OC(=O)C=Cc1ccc(N)cc1 + [H] (hydrogen atom)", "bond_dissociation_enthalpy_kj_per_mol": 408}
{"bond": "C-H", "radicals_formed": "[CH2]C(=O)NCOC(=O)C=Cc1ccc(N)cc1 + [H] (hydrogen atom)", "bond_dissociation_enthalpy_kj_per_mol": 411}
{"bond": "C-N", "radicals_formed": "C[C]=O (acetyl radical) + [NH]COC(=O)C=Cc1ccc(N)cc1", "bond_dissociation_enthalpy_kj_per_mol": 412}
{"bond": "C-N", "radicals_formed": "CC([NH])=O + [CH2]OC(=O)C=Cc1ccc(N)cc1", "bond_dissociation_enthalpy_kj_per_mol": 413}
{"bond": "C-O", "radicals_formed": "CC(=O)NC[O] + Nc1ccc(C=C[C]=O)cc1", "bond_dissociation_enthalpy_kj_per_mol": 420}
{"bond": "C-N", "radicals_formed": "CC(=O)NCOC(=O)C=Cc1cc[c]cc1 + [NH2] (amino radical)", "bond_dissociation_enthalpy_kj_per_mol": 442}
{"bond": "C-H", "radicals_formed": "CC(=O)NCOC(=O)C=[C]c1ccc(N)cc1 + [H] (hydrogen atom)", "bond_dissociation_enthalpy_kj_per_mol": 446}
{"bond": "C-C", "radicals_formed": "CC(=O)NCO[C]=O + [CH]=Cc1ccc(N)cc1", "bond_dissociation_enthalpy_kj_per_mol": 454}
{"bond": "N-H", "radicals_formed": "CC(=O)[N]COC(=O)C=Cc1ccc(N)cc1 + [H] (hydrogen atom)", "bond_dissociation_enthalpy_kj_per_mol": 463}
{"bond": "C-H", "radicals_formed": "CC(=O)NCOC(=O)C=Cc1[c]cc(N)cc1 + [H] (hydrogen atom)", "bond_dissociation_enthalpy_kj_per_mol": 470}
{"bond": "C-H", "radicals_formed": "CC(=O)NCOC(=O)[C]=Cc1ccc(N)cc1 + [H] (hydrogen atom)", "bond_dissociation_enthalpy_kj_per_mol": 472}
{"bond": "C-H", "radicals_formed": "CC(=O)NCOC(=O)C=Cc1c[c]c(N)cc1 + [H] (hydrogen atom)", "bond_dissociation_enthalpy_kj_per_mol": 474}
{"bond": "C-C", "radicals_formed": "[CH]=CC(=O)OCNC(C)=O + Nc1cc[c]cc1", "bond_dissociation_enthalpy_kj_per_mol": 507}

CC(=O)OC=CC(=O)OCCCO

{"bond": "C-O", "radicals_formed": "C[C]=O (acetyl radical) + [O]C=CC(=O)OCCCO", "bond_dissociation_enthalpy_kj_per_mol": 324}
{"bond": "C-C", "radicals_formed": "[CH2]COC(=O)C=COC(C)=O + [CH2]O", "bond_dissociation_enthalpy_kj_per_mol": 379}
{"bond": "C-C", "radicals_formed": "[CH2]OC(=O)C=COC(C)=O + [CH2]CO", "bond_dissociation_enthalpy_kj_per_mol": 388}
{"bond": "C-O", "radicals_formed": "CC(=O)OC=CC([O])=O + [CH2]CCO", "bond_dissociation_enthalpy_kj_per_mol": 391}
{"bond": "C-H", "radicals_formed": "CC(=O)OC=CC(=O)OCC[CH]O + [H] (hydrogen atom)", "bond_dissociation_enthalpy_kj_per_mol": 401}
{"bond": "C-C", "radicals_formed": "[CH3] (methyl radical) + O=[C]OC=CC(=O)OCCCO", "bond_dissociation_enthalpy_kj_per_mol": 406}
{"bond": "C-O", "radicals_formed": "[CH2]CCOC(=O)C=COC(C)=O + [OH] (hydroxyl radical)", "bond_dissociation_enthalpy_kj_per_mol": 409}
{"bond": "C-H", "radicals_formed": "[CH2]C(=O)OC=CC(=O)OCCCO + [H] (hydrogen atom)", "bond_dissociation_enthalpy_kj_per_mol": 411}
{"bond": "C-H", "radicals_formed": "CC(=O)OC=CC(=O)O[CH]CCO + [H] (hydrogen atom)", "bond_dissociation_enthalpy_kj_per_mol": 419}
{"bond": "C-H", "radicals_formed": "CC(=O)OC=CC(=O)OC[CH]CO + [H] (hydrogen atom)", "bond_dissociation_enthalpy_kj_per_mol": 419}
{"bond": "C-O", "radicals_formed": "CC(=O)OC=C[C]=O + [O]CCCO", "bond_dissociation_enthalpy_kj_per_mol": 425}
{"bond": "C-O", "radicals_formed": "CC([O])=O + [CH]=CC(=O)OCCCO", "bond_dissociation_enthalpy_kj_per_mol": 429}
{"bond": "O-H", "radicals_formed": "CC(=O)OC=CC(=O)OCCC[O] + [H] (hydrogen atom)", "bond_dissociation_enthalpy_kj_per_mol": 452}
{"bond": "C-C", "radicals_formed": "[CH]=COC(C)=O + O=[C]OCCCO", "bond_dissociation_enthalpy_kj_per_mol": 458}
{"bond": "C-H", "radicals_formed": "CC(=O)O[C]=CC(=O)OCCCO + [H] (hydrogen atom)", "bond_dissociation_enthalpy_kj_per_mol": 478}
{"bond": "C-H", "radicals_formed": "CC(=O)OC=[C]C(=O)OCCCO + [H] (hydrogen atom)", "bond_dissociation_enthalpy_kj_per_mol": 483}

CC(=O)OC=CC(=O)OCc1ccc(F)cc1

{"bond": "C-O", "radicals_formed": "C[C]=O (acetyl radical) + [O]C=CC(=O)OCc1ccc(F)cc1", "bond_dissociation_enthalpy_kj_per_mol": 321}
{"bond": "C-O", "radicals_formed": "CC(=O)OC=CC([O])=O + [CH2]c1ccc(F)cc1", "bond_dissociation_enthalpy_kj_per_mol": 323}
{"bond": "C-H", "radicals_formed": "CC(=O)OC=CC(=O)O[CH]c1ccc(F)cc1 + [H] (hydrogen atom)", "bond_dissociation_enthalpy_kj_per_mol": 362}
{"bond": "C-C", "radicals_formed": "[CH3] (methyl radical) + O=[C]OC=CC(=O)OCc1ccc(F)cc1", "bond_dissociation_enthalpy_kj_per_mol": 401}
{"bond": "C-H", "radicals_formed": "[CH2]C(=O)OC=CC(=O)OCc1ccc(F)cc1 + [H] (hydrogen atom)", "bond_dissociation_enthalpy_kj_per_mol": 411}
{"bond": "C-O", "radicals_formed": "CC(=O)OC=C[C]=O + [O]Cc1ccc(F)cc1", "bond_dissociation_enthalpy_kj_per_mol": 416}
{"bond": "C-O", "radicals_formed": "CC([O])=O + [CH]=CC(=O)OCc1ccc(F)cc1", "bond_dissociation_enthalpy_kj_per_mol": 427}
{"bond": "C-C", "radicals_formed": "[CH2]OC(=O)C=COC(C)=O + Fc1cc[c]cc1", "bond_dissociation_enthalpy_kj_per_mol": 429}
{"bond": "C-C", "radicals_formed": "[CH]=COC(C)=O + O=[C]OCc1ccc(F)cc1", "bond_dissociation_enthalpy_kj_per_mol": 453}
{"bond": "C-H", "radicals_formed": "CC(=O)O[C]=CC(=O)OCc1ccc(F)cc1 + [H] (hydrogen atom)", "bond_dissociation_enthalpy_kj_per_mol": 472}
{"bond": "C-H", "radicals_formed": "CC(=O)OC=CC(=O)OCc1[c]cc(F)cc1 + [H] (hydrogen atom)", "bond_dissociation_enthalpy_kj_per_mol": 473}
{"bond": "C-H", "radicals_formed": "CC(=O)OC=[C]C(=O)OCc1ccc(F)cc1 + [H] (hydrogen atom)", "bond_dissociation_enthalpy_kj_per_mol": 482}
{"bond": "C-H", "radicals_formed": "CC(=O)OC=CC(=O)OCc1c[c]c(F)cc1 + [H] (hydrogen atom)", "bond_dissociation_enthalpy_kj_per_mol": 482}
{"bond": "C-F", "radicals_formed": "CC(=O)OC=CC(=O)OCc1cc[c]cc1 + [F] (fluorine atom)", "bond_dissociation_enthalpy_kj_per_mol": 530}

CC(=O)OC=CC(=O)OCc1cccs1

{"bond": "C-O", "radicals_formed": "CC(=O)OC=CC([O])=O + [CH2]c1cccs1", "bond_dissociation_enthalpy_kj_per_mol": 310}
{"bond": "C-O", "radicals_formed": "C[C]=O (acetyl radical) + [O]C=CC(=O)OCc1cccs1", "bond_dissociation_enthalpy_kj_per_mol": 321}
{"bond": "C-H", "radicals_formed": "CC(=O)OC=CC(=O)O[CH]c1cccs1 + [H] (hydrogen atom)", "bond_dissociation_enthalpy_kj_per_mol": 356}
{"bond": "C-C", "radicals_formed": "[CH3] (methyl radical) + O=[C]OC=CC(=O)OCc1cccs1", "bond_dissociation_enthalpy_kj_per_mol": 405}
{"bond": "C-H", "radicals_formed": "[CH2]C(=O)OC=CC(=O)OCc1cccs1 + [H] (hydrogen atom)", "bond_dissociation_enthalpy_kj_per_mol": 411}
{"bond": "C-O", "radicals_formed": "CC(=O)OC=C[C]=O + [O]Cc1cccs1", "bond_dissociation_enthalpy_kj_per_mol": 419}
{"bond": "C-O", "radicals_formed": "CC([O])=O + [CH]=CC(=O)OCc1cccs1", "bond_dissociation_enthalpy_kj_per_mol": 427}
{"bond": "C-C", "radicals_formed": "[CH2]OC(=O)C=COC(C)=O + [c]1cccs1", "bond_dissociation_enthalpy_kj_per_mol": 445}
{"bond": "C-C", "radicals_formed": "[CH]=COC(C)=O + O=[C]OCc1cccs1", "bond_dissociation_enthalpy_kj_per_mol": 453}
{"bond": "C-H", "radicals_formed": "CC(=O)O[C]=CC(=O)OCc1cccs1 + [H] (hydrogen atom)", "bond_dissociation_enthalpy_kj_per_mol": 480}
{"bond": "C-H", "radicals_formed": "CC(=O)OC=[C]C(=O)OCc1cccs1 + [H] (hydrogen atom)", "bond_dissociation_enthalpy_kj_per_mol": 482}
{"bond": "C-H", "radicals_formed": "CC(=O)OC=CC(=O)OCc1[c]ccs1 + [H] (hydrogen atom)", "bond_dissociation_enthalpy_kj_per_mol": 483}
{"bond": "C-H", "radicals_formed": "CC(=O)OC=CC(=O)OCc1c[c]cs1 + [H] (hydrogen atom)", "bond_dissociation_enthalpy_kj_per_mol": 484}
{"bond": "C-H", "radicals_formed": "CC(=O)OC=CC(=O)OCc1cc[c]s1 + [H] (hydrogen atom)", "bond_dissociation_enthalpy_kj_per_mol": 491}

CC(=O)OCOC(=O)C=CC1CC1

{"bond": "C-O", "radicals_formed": "CC([O])=O + [CH2]OC(=O)C=CC1CC1", "bond_dissociation_enthalpy_kj_per_mol": 373}
{"bond": "C-O", "radicals_formed": "[CH2]OC(C)=O + [O]C(=O)C=CC1CC1", "bond_dissociation_enthalpy_kj_per_mol": 375}
{"bond": "C-H", "radicals_formed": "CC(=O)OCOC(=O)C=C[C]1CC1 + [H] (hydrogen atom)", "bond_dissociation_enthalpy_kj_per_mol": 389}
{"bond": "C-C", "radicals_formed": "[CH3] (methyl radical) + O=[C]OCOC(=O)C=CC1CC1", "bond_dissociation_enthalpy_kj_per_mol": 392}
{"bond": "C-O", "radicals_formed": "CC(=O)OC[O] + O=[C]C=CC1CC1", "bond_dissociation_enthalpy_kj_per_mol": 402}
{"bond": "C-O", "radicals_formed": "C[C]=O (acetyl radical) + [O]COC(=O)C=CC1CC1", "bond_dissociation_enthalpy_kj_per_mol": 404}
{"bond": "C-H", "radicals_formed": "[CH2]C(=O)OCOC(=O)C=CC1CC1 + [H] (hydrogen atom)", "bond_dissociation_enthalpy_kj_per_mol": 414}
{"bond": "C-H", "radicals_formed": "CC(=O)O[CH]OC(=O)C=CC1CC1 + [H] (hydrogen atom)", "bond_dissociation_enthalpy_kj_per_mol": 419}
{"bond": "C-C", "radicals_formed": "CC(=O)OCO[C]=O + [CH]=CC1CC1", "bond_dissociation_enthalpy_kj_per_mol": 446}
{"bond": "C-H", "radicals_formed": "CC(=O)OCOC(=O)C=[C]C1CC1 + [H] (hydrogen atom)", "bond_dissociation_enthalpy_kj_per_mol": 451}
{"bond": "C-H", "radicals_formed": "CC(=O)OCOC(=O)C=CC1[CH]C1 + [H] (hydrogen atom)", "bond_dissociation_enthalpy_kj_per_mol": 458}
{"bond": "C-H", "radicals_formed": "CC(=O)OCOC(=O)[C]=CC1CC1 + [H] (hydrogen atom)", "bond_dissociation_enthalpy_kj_per_mol": 471}
{"bond": "C-C", "radicals_formed": "[CH]=CC(=O)OCOC(C)=O + [CH]1CC1", "bond_dissociation_enthalpy_kj_per_mol": 472}